**Electron affinities of radicals, computed (isolated molecules, 298.15 K, machine-learned potential, ±3 kJ/mol)**

radical: anion, electron affinity (kJ/mol)
- CSc1ccc2c(c1)[N]C=C2c1ccccc1: CSc1ccc2c(-c3ccccc3)c[n-]c2c1, 254.5